Bonds broken and formed (calculated, gas phase, 298.15 K, bond dissociation enthalpies in kcal/mol, from a machine-learned potential, ±0.5 kcal/mol):

ON=CCc1cccs1 + hydrogen chloride (Cl) -> 2-chlorothiophene (Clc1cccs1) + CC=NO; broken C-C in ON=CCc1cccs1 92.9, Cl-H in hydrogen chloride (Cl) 103.0; formed C-Cl in 2-chlorothiophene (Clc1cccs1) 97.8, C-H in CC=NO 87.8; ΔH 195.9 - 185.6 = 10.3 kcal/mol

C#CC(=O)CC1CC1 + hydrogen peroxide (OO) -> hydroxymethylcyclopropane (OCC1CC1) + carboxyacetylene (C#CC(=O)O); broken C-C in C#CC(=O)CC1CC1 80.8, O-O in hydrogen peroxide (OO) 50.1; formed C-O in hydroxymethylcyclopropane (OCC1CC1) 91.9, C-O in carboxyacetylene (C#CC(=O)O) 105.8; ΔH 130.9 - 197.7 = -66.8 kcal/mol